Calculated positions (Å) and forces (eV/Å, ±0.009), distorted molecules. Atoms in the order of the SMILES, hydrogens last

## CC1=CC(=O)OC1=O

Energy above the relaxed shape: 0.72 eV

atom x y z Fx Fy Fz
C1 1.55 0.83 0.33 1.65 -2.53 1.77
C2 0.33 0.07 0.09 -2.37 1.53 -3.07
C3 -0.36 -0.92 0.61 -0.29 -0.35 -0.70
C4 -1.66 -1.17 -0.11 1.28 2.39 -0.11
O5 -2.52 -1.93 0.15 -0.43 -0.38 -0.36
O6 -1.77 -0.12 -1.10 0.14 -1.53 0.39
C7 -0.60 0.62 -1.11 -0.45 -3.19 4.28
O8 -0.48 1.60 -1.71 0.76 2.75 -2.25
H9 1.37 1.84 0.68 0.07 -0.07 -0.12
H10 2.07 0.16 1.17 -0.39 1.83 -1.55
H11 2.15 0.79 -0.60 -0.12 0.33 0.65
H12 -0.06 -1.53 1.40 0.15 -0.77 1.07

## O=C(O)/C=C(/C(=O)O)C1CC1

Energy above the relaxed shape: 3.14 eV

atom x y z Fx Fy Fz
O1 -2.49 -0.89 0.38 -0.28 2.75 0.56
C2 -2.16 0.08 1.10 3.87 -4.55 -3.00
O3 -2.50 0.16 2.31 -4.41 -0.66 3.74
C4 -0.84 0.85 0.90 -8.80 1.69 5.58
C5 -0.05 0.71 0.00 9.49 -1.39 -8.63
C6 0.97 1.91 -0.25 -3.15 -3.83 1.33
O7 0.95 2.76 0.58 1.66 2.25 -0.37
O8 1.68 1.71 -1.36 1.74 4.26 1.12
C9 0.32 -0.37 -0.95 -2.21 -2.74 2.40
C10 1.46 -1.26 -0.89 2.35 1.70 3.71
C11 0.28 -1.96 -0.36 -0.72 1.85 -0.63
H12 -3.32 -0.49 2.45 2.52 1.85 -0.47
H13 -0.77 1.81 1.33 -0.29 0.62 1.10
H14 2.21 2.60 -1.31 -0.80 -2.37 -0.88
H15 -0.15 -0.26 -1.85 -1.02 0.09 -2.34
H16 2.32 -0.91 -0.24 -1.15 -0.60 0.00
H17 1.93 -1.51 -1.75 0.71 -1.15 -2.92
H18 0.00 -2.00 0.68 0.54 0.16 0.09
H19 -0.20 -2.72 -0.95 -0.07 0.08 -0.40

## C=C[C@H](C#N)N/C=C/P(C)C

Energy above the relaxed shape: 2.73 eV

atom x y z Fx Fy Fz
C1 -2.97 2.03 -2.63 -0.11 0.02 0.02
C2 -2.76 1.56 -1.41 0.11 0.19 -0.11
C3 -1.48 0.94 -0.92 -1.06 1.16 -0.81
C4 -0.41 1.02 -1.95 -0.02 0.01 -0.07
N5 0.41 1.07 -2.76 -0.04 0.01 0.04
N6 -1.72 -0.41 -0.49 -1.53 4.15 -1.55
C7 -0.66 -0.81 0.12 -6.98 -12.83 -0.58
C8 0.43 -0.65 0.64 7.44 4.27 2.84
P9 1.56 -1.74 1.53 -0.16 -0.20 -0.06
C10 1.84 -0.75 3.05 -0.04 0.07 -0.06
C11 3.12 -1.34 0.64 -0.04 0.07 -0.03
H12 -3.92 2.46 -2.90 0.02 -0.03 -0.01
H13 -2.19 2.02 -3.38 0.03 0.01 -0.02
H14 -3.54 1.58 -0.66 -0.02 0.00 0.03
H15 -1.12 1.50 -0.05 -0.02 -0.01 0.01
H16 -2.28 -0.95 -1.13 0.50 -0.46 0.25
H17 -0.97 -2.17 0.30 0.82 3.14 -0.37
H18 0.71 0.39 0.49 1.15 0.51 0.48
H19 2.09 0.29 2.81 0.00 -0.01 0.00
H20 2.67 -1.18 3.61 -0.01 -0.03 -0.03
H21 0.95 -0.77 3.67 -0.01 0.00 0.01
H22 3.08 -1.74 -0.36 0.00 -0.01 -0.01
H23 3.28 -0.26 0.58 0.00 -0.01 0.00
H24 3.96 -1.79 1.17 -0.03 -0.01 0.01

## CS/C=C/C=C\C(=O)O

Energy above the relaxed shape: 0.21 eV

atom x y z Fx Fy Fz
C1 -0.50 3.04 0.21 0.56 -2.03 -1.00
S2 -1.25 2.64 -1.37 -0.13 0.65 0.01
C3 -1.00 0.95 -1.45 0.15 -0.79 -0.77
C4 -0.34 0.15 -0.58 -0.87 -1.35 -1.90
C5 -0.24 -1.29 -0.90 -0.10 0.49 0.48
C6 0.33 -2.23 -0.11 0.03 0.11 -0.69
C7 1.01 -1.95 1.14 0.06 1.99 1.30
O8 1.10 -0.86 1.71 -0.01 -1.26 -0.62
O9 1.55 -3.05 1.68 0.31 -0.49 0.34
H10 -0.59 4.05 0.37 -0.22 2.11 0.31
H11 -0.99 2.47 0.96 -0.51 -0.35 0.82
H12 0.54 2.73 0.20 0.19 0.14 -0.03
H13 -1.38 0.54 -2.41 0.16 0.20 0.76
H14 0.08 0.51 0.30 0.55 0.35 1.20
H15 -0.70 -1.65 -1.82 0.19 0.37 0.34
H16 0.39 -3.25 -0.42 -0.17 -0.22 -0.18
H17 1.97 -2.80 2.52 -0.20 0.06 -0.38

## CC(C)[C@H]1C(=O)NC(=O)[C@@H]1CF

Energy above the relaxed shape: 0.37 eV

atom x y z Fx Fy Fz
C1 0.69 -1.13 1.77 0.86 -0.38 -0.47
C2 0.87 0.25 1.16 -0.16 0.19 -0.04
C3 0.08 1.30 1.93 -1.81 -0.58 -1.06
C4 0.55 0.31 -0.36 -0.05 -1.37 1.84
C5 1.40 -0.71 -1.10 0.19 0.89 -0.65
O6 2.60 -0.76 -1.08 0.27 -0.41 0.12
N7 0.57 -1.46 -1.92 0.80 0.48 1.11
C8 -0.74 -1.15 -1.76 -1.72 0.14 -0.70
O9 -1.66 -1.63 -2.40 0.21 -0.04 0.27
C10 -0.88 -0.04 -0.72 -0.47 0.23 -0.29
C11 -1.68 1.15 -1.27 -0.82 -3.16 -1.97
F12 -1.00 1.69 -2.31 0.74 0.62 -0.92
H13 0.98 -1.15 2.81 -0.03 0.12 0.10
H14 1.32 -1.86 1.24 -0.39 0.27 0.25
H15 -0.34 -1.43 1.69 -0.71 -0.38 0.04
H16 1.92 0.49 1.27 0.42 0.20 -0.15
H17 0.20 2.29 1.53 0.24 0.56 -0.29
H18 -1.03 1.10 1.91 1.03 0.03 -0.05
H19 0.34 1.33 2.95 0.49 -0.05 1.25
H20 0.80 1.29 -0.67 0.43 1.07 -0.73
H21 0.94 -2.17 -2.52 -0.10 -0.29 -0.31
H22 -1.47 -0.41 0.12 0.18 -0.20 -0.01
H23 -1.81 1.88 -0.57 -0.34 1.93 2.10
H24 -2.66 0.81 -1.68 0.75 0.14 0.57

## CC#CCC(=O)/C=C(\O)c1ccc(F)cc1

Energy above the relaxed shape: 5.82 eV

atom x y z Fx Fy Fz
C1 -3.45 -1.27 -2.79 1.67 -1.67 3.00
C2 -2.16 -0.64 -2.96 8.15 4.23 -1.96
C3 -1.02 0.01 -3.25 -9.52 -6.08 2.64
C4 0.28 0.54 -3.34 0.58 1.04 -1.70
C5 0.98 0.86 -2.08 4.72 2.51 -0.76
O6 2.13 1.58 -2.28 -2.10 -1.12 1.87
C7 0.63 0.41 -0.86 1.91 0.72 2.48
C8 1.49 0.76 0.37 -13.04 -7.84 -1.17
O9 2.42 1.39 0.23 9.68 6.65 -0.93
C10 0.93 0.26 1.76 5.52 4.41 -3.75
C11 -0.14 -0.43 1.94 -3.81 -4.72 -1.79
C12 -0.41 -0.96 3.15 0.41 -0.08 5.70
C13 0.47 -0.52 4.32 -0.70 1.70 -7.78
F14 0.05 -0.94 5.40 -0.41 -1.16 4.61
C15 1.55 0.43 4.05 -7.37 -5.84 -2.34
C16 1.70 0.72 2.77 -2.59 -2.08 0.63
H17 -4.06 -0.58 -2.30 -1.42 1.32 0.60
H18 -3.85 -1.53 -3.70 -0.91 -0.89 -1.59
H19 -3.40 -2.14 -1.99 0.08 1.38 -2.02
H20 0.94 -0.08 -3.98 -0.30 0.47 0.36
H21 0.04 1.48 -3.89 1.12 0.02 0.16
H22 -0.17 -0.25 -0.93 -1.42 -0.95 1.01
H23 2.62 1.71 -0.84 -1.21 -0.92 -0.75
H24 -0.59 -0.97 1.11 -0.49 0.77 -0.18
H25 -1.29 -1.64 3.45 1.65 1.20 -0.84
H26 2.05 0.71 4.79 4.70 2.85 6.16
H27 2.41 1.31 2.52 5.11 4.11 -1.68

## CO[C@](O)(Cc1ccc(C)cc1)[S@](C)=O

Energy above the relaxed shape: 2.04 eV

atom x y z Fx Fy Fz
C1 3.14 -0.95 1.38 3.72 -3.09 0.86
O2 1.84 -0.86 1.41 -5.07 6.70 -1.56
C3 1.67 0.90 1.02 -0.50 -0.50 0.28
O4 2.64 1.68 1.59 -0.72 -1.35 -0.16
C5 0.29 1.36 1.47 0.18 -0.61 0.25
C6 -0.83 0.69 0.72 -0.02 -0.01 -0.04
C7 -1.48 1.37 -0.31 0.01 0.00 0.00
C8 -2.47 0.74 -1.06 0.01 0.05 -0.02
C9 -2.84 -0.58 -0.80 -0.02 -0.04 0.01
C10 -3.89 -1.27 -1.62 0.01 0.00 -0.02
C11 -2.20 -1.25 0.24 0.01 0.04 0.00
C12 -1.21 -0.62 0.99 0.03 -0.04 0.04
S13 1.89 1.26 -0.84 0.48 -0.75 0.61
C14 1.50 -0.34 -1.52 -0.04 -0.03 -0.10
O15 3.38 1.45 -0.93 -0.37 0.15 -0.06
H16 3.05 -2.03 1.46 2.21 -1.00 0.13
H17 3.70 -0.69 0.48 -0.28 0.23 -0.31
H18 3.65 -0.55 2.25 0.16 0.20 0.12
H19 3.36 1.76 0.93 0.15 -0.11 -0.10
H20 0.23 1.14 2.54 -0.06 0.03 0.03
H21 0.25 2.43 1.34 0.05 0.05 -0.01
H22 -1.21 2.39 -0.54 0.00 0.01 0.00
H23 -2.96 1.28 -1.86 0.00 -0.01 0.01
H24 -4.60 -1.80 -0.99 0.00 0.00 0.00
H25 -3.44 -2.01 -2.29 -0.01 0.01 0.01
H26 -4.44 -0.56 -2.23 0.00 -0.01 0.01
H27 -2.48 -2.27 0.47 0.01 0.00 0.00
H28 -0.72 -1.16 1.79 0.02 0.00 -0.02
H29 1.70 -0.27 -2.59 -0.01 0.01 -0.01
H30 0.44 -0.54 -1.34 0.02 0.01 0.01
H31 2.12 -1.11 -1.06 0.01 0.03 0.04

## C=CC/C=C/C=C\C=C\c1ccccc1

Energy above the relaxed shape: 1.74 eV

atom x y z Fx Fy Fz
C1 -1.34 6.30 0.89 -2.50 -1.68 -3.37
C2 -1.27 5.00 0.61 1.02 0.00 1.19
C3 -0.34 4.03 1.31 -0.49 2.01 0.81
C4 0.67 3.48 0.41 0.70 -3.90 -0.97
C5 0.73 2.10 0.16 2.19 4.07 -1.07
C6 1.75 1.53 -0.75 -1.97 0.70 1.43
C7 1.77 0.23 -1.05 1.77 -1.63 -1.74
C8 0.93 -0.89 -0.63 -2.00 4.05 2.83
C9 1.06 -2.14 -0.95 1.81 -1.81 -1.90
C10 0.30 -3.28 -0.51 -0.07 -1.43 -1.30
C11 -0.76 -3.15 0.32 -2.05 0.06 3.04
C12 -1.58 -4.30 0.63 0.70 4.48 2.49
C13 -1.23 -5.50 0.16 -5.52 -3.13 2.71
C14 -0.32 -5.66 -0.74 5.71 -0.17 -4.69
C15 0.51 -4.58 -1.08 0.32 1.80 -0.15
H16 -0.76 6.77 1.55 1.92 1.53 2.37
H17 -2.02 6.87 0.25 0.27 0.17 0.53
H18 -1.88 4.57 -0.15 -0.62 -0.23 -0.71
H19 0.16 4.60 2.10 0.14 0.21 0.03
H20 -0.93 3.32 1.88 -0.07 -0.76 -0.32
H21 1.43 4.10 -0.06 -0.36 0.22 0.13
H22 0.05 1.53 0.67 -1.43 -1.55 0.86
H23 2.43 2.26 -1.17 0.20 -0.29 -0.12
H24 2.59 -0.07 -1.74 -0.54 0.13 0.34
H25 0.13 -0.55 0.11 1.10 -0.79 -1.10
H26 1.82 -2.34 -1.73 -0.19 -0.15 0.49
H27 -0.89 -2.20 0.97 -0.12 -1.64 -1.49
H28 -2.29 -4.17 1.48 0.36 -0.31 -1.15
H29 -1.92 -6.35 0.47 1.07 0.75 -0.42
H30 -0.03 -6.55 -1.31 -0.68 -0.16 0.75
H31 1.33 -4.61 -1.82 -0.68 -0.54 0.49